Computed bonds broken and formed (gas phase, 298.15 K, bond dissociation enthalpies in kJ/mol, ±2 kJ/mol):

C#CCC(N)CC#C + hydrogen sulfide, S -> NS + C#CCCCC#C
Broken: N-C in C#CCC(N)CC#C 375.5, S-H in hydrogen sulfide, S 380.5
Formed: N-S in NS 278.6, C-H in C#CCCCC#C 425.2
ΔH = 756.0 - 703.8 = 52.2 kJ/mol